## Geometry and vibrations of C[Si](C)(C)[C@H]1CC[C@H]2CN(C(F)(F)F)CC[C@@H]2C1, C13H24F3NSi, calculated (isolated molecules, Å, at the energy minimum)

Frequencies (harmonic, cm-1): 25, 34, 59, 70, 87, 126, 139, 142, 147, 158, 163, 170, 186, 196, 224, 227, 251, 273, 315, 327, 340, 359, 407, 445, 449, 474, 483, 527, 575, 603, 617, 632, 675, 695, 699, 707, 716, 756, 764, 793, 818, 848, 858, 860, 876, 905, 912, 920, 949, 971, 996, 1039, 1044, 1064, 1090, 1116, 1120, 1135, 1145, 1161, 1172, 1186, 1207, 1218, 1260, 1263, 1274, 1287, 1287, 1294, 1298, 1303, 1320, 1322, 1334, 1355, 1366, 1372, 1382, 1392, 1396, 1403, 1414, 1432, 1458, 1460, 1461, 1471, 1471, 1478, 1482, 1491, 1493, 1502, 1507, 1518, 2968, 2980, 2983, 2988, 3008, 3019, 3024, 3026, 3026, 3026, 3029, 3033, 3056, 3061, 3079, 3082, 3107, 3107, 3109, 3109, 3110, 3111, 3114, 3127
Zero-point energy: 942 kJ/mol
Entropy at 298.15 K (vibrations below 60 cm^-1 counted as 60): 606.3 J/(mol K)
Rotational constants (GHz): 1.038, 0.144, 0.137

42
C[Si](C)(C)[C@H]1CC[C@H]2CN(C(F)(F)F)CC[C@@H]2C1 C13H24F3NSi
H 1.080 -1.738 -1.880
H 4.120 3.410 0.943
C -3.644 -2.634 -2.399
F -3.335 -3.950 -2.273
Si 2.144 1.962 1.319
C -0.702 -0.668 -1.285
C 2.959 0.779 2.518
F -4.936 -2.529 -2.084
C 0.788 -0.708 -1.662
H -1.142 0.275 -1.624
H -2.483 -1.026 1.654
C 1.155 3.235 2.267
H 3.011 3.502 -0.423
H 2.639 0.175 -0.987
C -0.248 0.470 0.917
H -2.869 0.065 0.325
H -0.987 -2.756 -1.693
H 3.621 1.317 3.199
C 0.994 1.009 0.177
H 4.076 2.109 -0.242
H 1.800 3.814 2.930
H 0.663 3.935 1.589
C 1.688 -0.143 -0.556
H 2.223 0.249 3.126
H 0.937 -0.140 -2.583
C -1.444 -1.798 -1.980
H -1.358 -1.695 -3.060
N -2.862 -1.784 -1.613
H -0.378 -1.657 0.569
H 1.925 -0.928 0.167
H -4.100 -2.025 0.049
C -3.037 -2.001 -0.172
H 3.558 0.034 1.993
H 0.655 1.723 -0.585
C -0.886 -0.746 0.227
H -2.602 -2.965 0.123
F -3.511 -2.348 -3.695
C 3.458 2.823 0.305
C -2.363 -0.869 0.580
H 0.002 0.190 1.946
H 0.384 2.767 2.879
H -0.994 1.266 0.992